Calculated enthalpies of homolysis of CCc1ccc(C(=O)OC)o1 (isolated molecules, 298.15 K, from a machine-learned potential, ±0.5 kcal/mol)

| bond | radicals formed | enthalpy of homolysis (kcal/mol) |
| --- | --- | --- |
| C-C | methyl radical, [CH3] + [CH2]c1ccc(C(=O)OC)o1 | 74.4 |
| C-C | ethyl radical, [CH2]C + COC(=O)c1cc[c]o1 | 112.3 |
| C-C | CCc1cc[c]o1 + CO[C]=O | 114.3 |
| C-O | CCc1ccc([C]=O)o1 + methoxy radical, C[O] | 99.2 |
| C-O | CCc1ccc(C([O])=O)o1 + methyl radical, [CH3] | 88.1 |
| C-H | [CH2]Cc1ccc(C(=O)OC)o1 + hydrogen atom, [H] | 102.4 |
| C-H | C[CH]c1ccc(C(=O)OC)o1 + hydrogen atom, [H] | 83.7 |
| C-H | CCc1[c]cc(C(=O)OC)o1 + hydrogen atom, [H] | 120.1 |
| C-H | CCc1c[c]c(C(=O)OC)o1 + hydrogen atom, [H] | 120.5 |
| C-H | [CH2]OC(=O)c1ccc(CC)o1 + hydrogen atom, [H] | 99.1 |